Conformers, calculated (gas phase, atoms numbered as in the SMILES, hydrogens last, machine-learned potential, ±0.1 kcal/mol):

O=C(Nc1cccc(O)n1)N[C@H]1C[C@@H]2OCCC[C@H]12:

| conformer | shape | relative energy (kcal/mol) |
| --- | --- | --- |
| 1 | O1-C2-N3-C4 178°; C2-N3-C4-C5 -179°; C7-C8-O9-H24 180°; O1-C2-N11-C12 -2°; C2-N11-C12-C13 -52°; hydrogen bond N11-H···N10 1.95 Å | 0.00 |
| 2 | O1-C2-N3-C4 177°; C2-N3-C4-C5 -177°; C7-C8-O9-H24 179°; O1-C2-N11-C12 0°; C2-N11-C12-C13 -172°; hydrogen bond N11-H···N10 1.96 Å | 3.45 |
| 3 | O1-C2-N3-C4 179°; C2-N3-C4-C5 -178°; C7-C8-O9-H24 -180°; O1-C2-N11-C12 3°; C2-N11-C12-C13 94°; hydrogen bond N11-H···N10 1.96 Å | 3.81 |
| 4 | O1-C2-N3-C4 178°; C2-N3-C4-C5 -32°; C7-C8-O9-H24 179°; O1-C2-N11-C12 10°; C2-N11-C12-C13 172°; C13 on C14 axial; C12 on C19 axial | 3.82 |
| 5 | O1-C2-N3-C4 -1°; C2-N3-C4-C5 -7°; C7-C8-O9-H24 -180°; O1-C2-N11-C12 9°; C2-N11-C12-C13 -178° | 5.02 |

C=CC[C@@H]1CC[C@@H](c2ccc(F)cc2)CC1:

| conformer | shape | relative energy (kcal/mol) |
| --- | --- | --- |
| 1 | C1-C2-C3-C4 -120°; C2-C3-C4-C5 -172°; C6-C7-C8-C9 -119°; C3 on C4 equatorial; C8 on C7 equatorial | 0.00 |
| 2 | C1-C2-C3-C4 113°; C2-C3-C4-C5 -174°; C6-C7-C8-C9 -118°; C3 on C4 equatorial; C8 on C7 equatorial | 0.50 |
| 3 | C1-C2-C3-C4 -116°; C2-C3-C4-C5 63°; C6-C7-C8-C9 62°; C3 on C4 equatorial; C8 on C7 equatorial | 0.82 |
| 4 | C1-C2-C3-C4 -10°; C2-C3-C4-C5 -72°; C6-C7-C8-C9 -123°; C3 on C4 equatorial; C8 on C7 equatorial | 1.23 |
| 5 | C1-C2-C3-C4 0°; C2-C3-C4-C5 64°; C6-C7-C8-C9 -119°; C3 on C4 equatorial; C8 on C7 equatorial | 4.08 |